Calculated bond dissociation enthalpy by substituent (gas phase, 298.15 K, ±0.03 eV)

| substituent | molecule | product | bond dissociation enthalpy (eV) |
| --- | --- | --- | --- |
| phenyl | CC(CCc1ccccc1)N[N+](=O)[O-] | [CH3] + O=[N+]([O-])N[CH]CCc1ccccc1 | 3.704 |
| methylthio | CSCCC(C)N[N+](=O)[O-] | CSCC[CH]N[N+](=O)[O-] + [CH3] | 3.624 |
| methoxy | COCCC(C)N[N+](=O)[O-] | COCC[CH]N[N+](=O)[O-] + [CH3] | 3.616 |
| methyl | CCCC(C)N[N+](=O)[O-] | CCC[CH]N[N+](=O)[O-] + [CH3] | 3.671 |
| mercapto | CC(CCS)N[N+](=O)[O-] | [CH3] + O=[N+]([O-])N[CH]CCS | 3.645 |
| dimethylamino | CC(CCN(C)C)N[N+](=O)[O-] | [CH3] + CN(C)CC[CH]N[N+](=O)[O-] | 3.607 |
| H | CCC(C)N[N+](=O)[O-] | CC[CH]N[N+](=O)[O-] + [CH3] | 3.681 |
| methoxycarbonyl | COC(=O)CCC(C)N[N+](=O)[O-] | COC(=O)CC[CH]N[N+](=O)[O-] + [CH3] | 3.581 |

| substituent | molecule | product | bond dissociation enthalpy (eV) |
| --- | --- | --- | --- |
| vinyl | C=Cc1cccc(C(=O)CS(C)(=O)=O)c1 | C=Cc1[c]ccc(C(=O)CS(C)(=O)=O)c1 + [H] | 4.889 |
| cyano | CS(=O)(=O)CC(=O)c1cccc(C#N)c1 | CS(=O)(=O)CC(=O)c1cc[c]c(C#N)c1 + [H] | 4.980 |
| nitro | CS(=O)(=O)CC(=O)c1cccc([N+](=O)[O-])c1 | CS(=O)(=O)CC(=O)c1cc[c]c([N+](=O)[O-])c1 + [H] | 5.024 |
| amino | CS(=O)(=O)CC(=O)c1cccc(N)c1 | CS(=O)(=O)CC(=O)c1cc[c]c(N)c1 + [H] | 4.917 |
| trifluoromethyl | CS(=O)(=O)CC(=O)c1cccc(C(F)(F)F)c1 | CS(=O)(=O)CC(=O)c1cc[c]c(C(F)(F)F)c1 + [H] | 4.964 |
| mercapto | CS(=O)(=O)CC(=O)c1cccc(S)c1 | CS(=O)(=O)CC(=O)c1cc[c]c(S)c1 + [H] | 4.925 |
| fluoro | CS(=O)(=O)CC(=O)c1cccc(F)c1 | CS(=O)(=O)CC(=O)c1cc[c]c(F)c1 + [H] | 5.008 |
| H | CS(=O)(=O)CC(=O)c1ccccc1 | CS(=O)(=O)CC(=O)c1cc[c]cc1 + [H] | 4.897 |
| isopropyl | CC(C)c1cccc(C(=O)CS(C)(=O)=O)c1 | CC(C)c1[c]ccc(C(=O)CS(C)(=O)=O)c1 + [H] | 4.881 |
| methoxycarbonyl | COC(=O)c1cccc(C(=O)CS(C)(=O)=O)c1 | COC(=O)c1[c]ccc(C(=O)CS(C)(=O)=O)c1 + [H] | 4.964 |
| aminomethyl | CS(=O)(=O)CC(=O)c1cccc(CN)c1 | CS(=O)(=O)CC(=O)c1cc[c]c(CN)c1 + [H] | 4.894 |
| hydroxymethyl | CS(=O)(=O)CC(=O)c1cccc(CO)c1 | CS(=O)(=O)CC(=O)c1cc[c]c(CO)c1 + [H] | 4.888 |

| substituent | molecule | product | bond dissociation enthalpy (eV) |
| --- | --- | --- | --- |
| benzyl | COS(=O)(=O)c1cccc(Cc2ccccc2)c1 | COS(=O)(=O)c1c[c]cc(Cc2ccccc2)c1 + [H] | 4.907 |
| oxiranyl | COS(=O)(=O)c1cccc(C2CO2)c1 | COS(=O)(=O)c1c[c]cc(C2CO2)c1 + [H] | 4.915 |
| H | COS(=O)(=O)c1ccccc1 | COS(=O)(=O)c1c[c]ccc1 + [H] | 4.914 |
| isopropenyl | C=C(C)c1cccc(S(=O)(=O)OC)c1 | C=C(C)c1c[c]cc(S(=O)(=O)OC)c1 + [H] | 4.905 |
| hydroxymethyl | COS(=O)(=O)c1cccc(CO)c1 | COS(=O)(=O)c1c[c]cc(CO)c1 + [H] | 4.904 |
| ethyl | CCc1cccc(S(=O)(=O)OC)c1 | CCc1c[c]cc(S(=O)(=O)OC)c1 + [H] | 4.905 |
| trifluoromethyl | COS(=O)(=O)c1cccc(C(F)(F)F)c1 | COS(=O)(=O)c1c[c]cc(C(F)(F)F)c1 + [H] | 4.942 |
| formyl | COS(=O)(=O)c1cccc(C=O)c1 | COS(=O)(=O)c1c[c]cc(C=O)c1 + [H] | 4.923 |
| fluoro | COS(=O)(=O)c1cccc(F)c1 | COS(=O)(=O)c1c[c]cc(F)c1 + [H] | 4.930 |
| methoxy | COc1cccc(S(=O)(=O)OC)c1 | COc1c[c]cc(S(=O)(=O)OC)c1 + [H] | 4.911 |
| cyanomethyl | COS(=O)(=O)c1cccc(CC#N)c1 | COS(=O)(=O)c1c[c]cc(CC#N)c1 + [H] | 4.928 |
| methylsulfinyl | COS(=O)(=O)c1cccc(S(C)=O)c1 | COS(=O)(=O)c1c[c]cc(S(C)=O)c1 + [H] | 4.923 |